# Proton affinities of CCCNC(=O)OCN(C)C (computed, isolated molecules, 298.15 K, machine-learned potential, ±2 kJ/mol)

ion formed            atom  proton affinity (kJ/mol)
CCCNC(=O)OC[NH+](C)C  N     969